# Effects of one substituent (calculated, gas phase, 298.15 K, from a machine-learned potential, ±2 kJ/mol)

## Addition of methanol to the carbonyl group with CO

substituent	molecule	product	reaction enthalpy (kJ/mol)
carbamoyl	NC(=O)CC(=O)C(N)=O	COC(O)(CC(N)=O)C(N)=O	-59
fluoromethyl	NC(=O)CC(=O)CF	COC(O)(CF)CC(N)=O	-55
H	NC(=O)CC=O	COC(O)CC(N)=O	-62
carboxymethyl	NC(=O)CC(=O)CC(=O)O	COC(O)(CC(N)=O)CC(=O)O	-55
2-hydroxyethyl	NC(=O)CC(=O)CCO	COC(O)(CCO)CC(N)=O	-38
chloromethyl	NC(=O)CC(=O)CCl	COC(O)(CCl)CC(N)=O	-66

## Bond dissociation enthalpy

substituent	molecule	product	bond dissociation enthalpy (kJ/mol)
vinyl	C=CCOCOCS	[CH2]C=C + [O]COCS	291
H	COCOCS	[CH3] + [O]COCS	347
difluoromethyl	FC(F)COCOCS	[CH2]C(F)F + [O]COCS	354
mercapto	SCOCOCS	[CH2]S + [O]COCS	330
2-oxopropyl	CC(=O)CCOCOCS	[CH2]CC(C)=O + [O]COCS	360
cyclobutyl	SCOCOCC1CCC1	[O]COCS + [CH2]C1CCC1	349

substituent	molecule	product	bond dissociation enthalpy (kJ/mol)
hydroxymethyl	COC(O)(CO)Cc1ccco1	[CH3] + [O]C(O)(CO)Cc1ccco1	354
methoxycarbonyl	COC(=O)C(O)(Cc1ccco1)OC	COC(=O)C([O])(O)Cc1ccco1 + [CH3]	353
aminomethyl	COC(O)(CN)Cc1ccco1	[CH3] + NCC([O])(O)Cc1ccco1	347
trimethylsilyl	COC(O)(Cc1ccco1)[Si](C)(C)C	[CH3] + C[Si](C)(C)C([O])(O)Cc1ccco1	281
H	COC(O)Cc1ccco1	[CH3] + [O]C(O)Cc1ccco1	353
chloro	COC(O)(Cl)Cc1ccco1	[CH3] + [O]C(O)(Cl)Cc1ccco1	373